Calculated bond dissociation enthalpies (isolated molecules, 298.15 K, ±0.4 kcal/mol)

**CC(F)C1CCC1**

bond  radicals formed        bond dissociation enthalpy (kcal/mol)
C-C   [CH3] + F[CH]C1CCC1    91.4
C-C   C[CH]F + [CH]1CCC1     92.3
C-H   C[C](F)C1CCC1 + [H]    97.5
C-H   CC(F)[C]1CCC1 + [H]    99.3
C-H   CC(F)C1C[CH]C1 + [H]   100.1
C-H   CC(F)C1[CH]CC1 + [H]   100.4
C-H   [CH2]C(F)C1CCC1 + [H]  103.2
C-F   C[CH]C1CCC1 + [F]      114.8

**CC(F)C1CO1**

bond  radicals formed       bond dissociation enthalpy (kcal/mol)
C-C   [CH3] + F[CH]C1CO1    91.2
C-C   C[CH]F + [CH]1CO1     96.3
C-H   C[C](F)C1CO1 + [H]    96.9
C-H   CC(F)[C]1CO1 + [H]    103.1
C-H   [CH2]C(F)C1CO1 + [H]  103.5
C-H   CC(F)C1[CH]O1 + [H]   103.9
C-F   C[CH]C1CO1 + [F]      111.1

**CC(F)CC#N**

bond  radicals formed      bond dissociation enthalpy (kcal/mol)
C-C   C[CH]F + [CH2]C#N    83.9
C-C   [CH3] + N#CC[CH]F    94.4
C-H   CC(F)[CH]C#N + [H]   94.8
C-H   C[C](F)CC#N + [H]    99.5
C-H   [CH2]C(F)CC#N + [H]  103.6
C-F   C[CH]CC#N + [F]      114.9
C-C   [CH2]C(C)F + [C]#N   121.1

**CC(F)CC1CC1**

bond  radicals formed        bond dissociation enthalpy (kcal/mol)
C-C   C[CH]F + [CH2]C1CC1    88.6
C-C   [CH3] + F[CH]CC1CC1    92.6
C-H   CC(F)[CH]C1CC1 + [H]   97.7
C-H   C[C](F)CC1CC1 + [H]    98.5
C-C   [CH2]C(C)F + [CH]1CC1  99.8
C-H   [CH2]C(F)CC1CC1 + [H]  103.2
C-H   CC(F)C[C]1CC1 + [H]    106.4
C-H   CC(F)CC1[CH]C1 + [H]   108.8
C-F   C[CH]CC1CC1 + [F]      115.4